Reaction enthalpies from bond strengths (computed, gas phase, 298.15 K, bond dissociation enthalpies in kJ/mol, ±2 kJ/mol)

CC(C)CC(=O)c1cccc(F)c1 + OO → CC(O)CC(=O)c1cccc(F)c1 + CO
Broken: C-C in CC(C)CC(=O)c1cccc(F)c1 370, O-O in OO 210
Formed: C-O in CC(O)CC(=O)c1cccc(F)c1 409, C-O in CO 384
ΔH = 580 - 793 = -213 kJ/mol

COc1ccc(CO)s1 + OO → COO + OCc1ccc(O)s1
Broken: O-C in COc1ccc(CO)s1 429, O-O in OO 210
Formed: O-O in COO 184, C-O in OCc1ccc(O)s1 463
ΔH = 639 - 647 = -8 kJ/mol